# Conformers (calculated, isolated molecules, atoms numbered as in the SMILES, hydrogens last, machine-learned potential, ±0.1 kcal/mol)

## CC(=O)N/C=C\CCF

conformer,shape,relative energy (kcal/mol)
1,C1-C2-N4-C5 174°; C2-N4-C5-C6 173°; C5-C6-C7-C8 81°; C6-C7-C8-F9 -69°,0.00
2,C1-C2-N4-C5 -177°; C2-N4-C5-C6 179°; C5-C6-C7-C8 91°; C6-C7-C8-F9 -179°,1.62
3,C1-C2-N4-C5 -179°; C2-N4-C5-C6 -179°; C5-C6-C7-C8 -91°; C6-C7-C8-F9 -180°,1.63
4,C1-C2-N4-C5 -3°; C2-N4-C5-C6 168°; C5-C6-C7-C8 84°; C6-C7-C8-F9 -67°,2.18
5,C1-C2-N4-C5 178°; C2-N4-C5-C6 180°; C5-C6-C7-C8 -123°; C6-C7-C8-F9 -62°,2.33

## CN(C)/C=C/C=N/[N+](=O)[O-]

conformer,shape,relative energy (kcal/mol)
1,C1-N2-C4-C5 4°; C4-C5-C6-N7 -180°; C6-N7-N8-O9 -178°,0.00
2,C1-N2-C4-C5 -1°; C4-C5-C6-N7 1°; C6-N7-N8-O9 -6°,1.47

## CN(C)/C=C/C=N\[N+](=O)[O-]

conformer,shape,relative energy (kcal/mol)
1,C1-N2-C4-C5 5°; C4-C5-C6-N7 180°; C6-N7-N8-O9 93°,0.00
2,C1-N2-C4-C5 -169°; C4-C5-C6-N7 7°; C6-N7-N8-O9 91°,3.37

## CC#Cc1cccc(CSC)c1

conformer,shape,relative energy (kcal/mol)
1,C7-C8-C9-S10 70°; C8-C9-S10-C11 61°,0.00
2,C7-C8-C9-S10 -110°; C8-C9-S10-C11 60°,0.16
3,C7-C8-C9-S10 87°; C8-C9-S10-C11 -180°,1.26

## C#C[C@@](O)(CC#CC)OC

conformer,shape,relative energy (kcal/mol)
1,C2-C3-O4-H12 167°; C2-C3-C5-C6 -170°; C2-C3-O9-C10 59°,0.00
2,C2-C3-O4-H12 -16°; C2-C3-C5-C6 -56°; C2-C3-O9-C10 63°,2.22
3,C2-C3-O4-H12 -51°; C2-C3-C5-C6 66°; C2-C3-O9-C10 -174°,2.32
4,C2-C3-O4-H12 -179°; C2-C3-C5-C6 60°; C2-C3-O9-C10 53°,2.49
5,C2-C3-O4-H12 178°; C2-C3-C5-C6 -179°; C2-C3-O9-C10 -65°,3.01

## C#CC[C@@H](O)CC=O

conformer,shape,relative energy (kcal/mol)
1,C2-C3-C4-O5 177°; C3-C4-O5-H13 -174°; C3-C4-C6-C7 -179°; C4-C6-C7-O8 5°; hydrogen bond O5-H···O8 2.13 Å,0.00
2,C2-C3-C4-O5 175°; C3-C4-O5-H13 68°; C3-C4-C6-C7 -67°; C4-C6-C7-O8 -9°; hydrogen bond O5-H···O8 2.09 Å,0.91
3,C2-C3-C4-O5 57°; C3-C4-O5-H13 -53°; C3-C4-C6-C7 70°; C4-C6-C7-O8 0°,1.57
4,C2-C3-C4-O5 -60°; C3-C4-O5-H13 53°; C3-C4-C6-C7 69°; C4-C6-C7-O8 1°,1.59
5,C2-C3-C4-O5 68°; C3-C4-O5-H13 -172°; C3-C4-C6-C7 -179°; C4-C6-C7-O8 4°; hydrogen bond O5-H···O8 2.15 Å,2.03